Calculated enthalpies of homolysis (isolated molecules, 298.15 K, machine-learned potential, ±2 kJ/mol)

**C=C(COC=CB(O)O)c1ccncc1**

{"bond": "C-O", "radicals_formed": "[CH2]C(=C)c1ccncc1 + [O]C=CB(O)O", "enthalpy_of_homolysis_kj_per_mol": 206}
{"bond": "C-H", "radicals_formed": "C=C([CH]OC=CB(O)O)c1ccncc1 + [H]", "enthalpy_of_homolysis_kj_per_mol": 350}
{"bond": "C-C", "radicals_formed": "C=[C]c1ccncc1 + [CH2]OC=CB(O)O", "enthalpy_of_homolysis_kj_per_mol": 382}
{"bond": "C-O", "radicals_formed": "C=C(C[O])c1ccncc1 + [CH]=CB(O)O", "enthalpy_of_homolysis_kj_per_mol": 431}
{"bond": "C-H", "radicals_formed": "C=C(COC=[C]B(O)O)c1ccncc1 + [H]", "enthalpy_of_homolysis_kj_per_mol": 451}
{"bond": "C-H", "radicals_formed": "C=C(COC=CB(O)O)c1c[c]ncc1 + [H]", "enthalpy_of_homolysis_kj_per_mol": 451}
{"bond": "C-H", "radicals_formed": "C=C(CO[C]=CB(O)O)c1ccncc1 + [H]", "enthalpy_of_homolysis_kj_per_mol": 453}
{"bond": "C-H", "radicals_formed": "C=C(COC=CB(O)O)c1[c]cncc1 + [H]", "enthalpy_of_homolysis_kj_per_mol": 473}
{"bond": "C-H", "radicals_formed": "[CH]=C(COC=CB(O)O)c1ccncc1 + [H]", "enthalpy_of_homolysis_kj_per_mol": 475}
{"bond": "C-C", "radicals_formed": "C=[C]COC=CB(O)O + [c]1ccncc1", "enthalpy_of_homolysis_kj_per_mol": 480}
{"bond": "O-H", "radicals_formed": "C=C(COC=CB([O])O)c1ccncc1 + [H]", "enthalpy_of_homolysis_kj_per_mol": 485}
{"bond": "C-B", "radicals_formed": "[CH]=COCC(=C)c1ccncc1 + O[B]O", "enthalpy_of_homolysis_kj_per_mol": 506}
{"bond": "B-O", "radicals_formed": "C=C(COC=C[B]O)c1ccncc1 + [OH]", "enthalpy_of_homolysis_kj_per_mol": 624}

**C=C(COC=CBr)SC**

{"bond": "C-O", "radicals_formed": "[CH2]C(=C)SC + [O]C=CBr", "enthalpy_of_homolysis_kj_per_mol": 199}
{"bond": "C-S", "radicals_formed": "C=C([S])COC=CBr + [CH3]", "enthalpy_of_homolysis_kj_per_mol": 282}
{"bond": "C-Br", "radicals_formed": "[CH]=COCC(=C)SC + [Br]", "enthalpy_of_homolysis_kj_per_mol": 336}
{"bond": "C-S", "radicals_formed": "C=[C]COC=CBr + C[S]", "enthalpy_of_homolysis_kj_per_mol": 350}
{"bond": "C-H", "radicals_formed": "C=C([CH]OC=CBr)SC + [H]", "enthalpy_of_homolysis_kj_per_mol": 353}
{"bond": "C-C", "radicals_formed": "C=[C]SC + [CH2]OC=CBr", "enthalpy_of_homolysis_kj_per_mol": 384}
{"bond": "C-H", "radicals_formed": "[CH2]SC(=C)COC=CBr + [H]", "enthalpy_of_homolysis_kj_per_mol": 397}
{"bond": "C-O", "radicals_formed": "C=C(C[O])SC + [CH]=CBr", "enthalpy_of_homolysis_kj_per_mol": 413}
{"bond": "C-H", "radicals_formed": "C=C(CO[C]=CBr)SC + [H]", "enthalpy_of_homolysis_kj_per_mol": 452}
{"bond": "C-H", "radicals_formed": "C=C(COC=[C]Br)SC + [H]", "enthalpy_of_homolysis_kj_per_mol": 462}
{"bond": "C-H", "radicals_formed": "[CH]=C(COC=CBr)SC + [H]", "enthalpy_of_homolysis_kj_per_mol": 468}

**C=C(COC=CC#N)C(=O)OC**

{"bond": "C-O", "radicals_formed": "[CH2]C(=C)C(=O)OC + N#CC=C[O]", "enthalpy_of_homolysis_kj_per_mol": 218}
{"bond": "C-H", "radicals_formed": "C=C([CH]OC=CC#N)C(=O)OC + [H]", "enthalpy_of_homolysis_kj_per_mol": 355}
{"bond": "C-O", "radicals_formed": "C=C(COC=CC#N)C([O])=O + [CH3]", "enthalpy_of_homolysis_kj_per_mol": 374}
{"bond": "C-H", "radicals_formed": "[CH2]OC(=O)C(=C)COC=CC#N + [H]", "enthalpy_of_homolysis_kj_per_mol": 417}
{"bond": "C-O", "radicals_formed": "C=C([C]=O)COC=CC#N + C[O]", "enthalpy_of_homolysis_kj_per_mol": 421}
{"bond": "C-C", "radicals_formed": "C=[C]C(=O)OC + [CH2]OC=CC#N", "enthalpy_of_homolysis_kj_per_mol": 426}
{"bond": "C-C", "radicals_formed": "C=[C]COC=CC#N + CO[C]=O", "enthalpy_of_homolysis_kj_per_mol": 437}
{"bond": "C-O", "radicals_formed": "C=C(C[O])C(=O)OC + [CH]=CC#N", "enthalpy_of_homolysis_kj_per_mol": 438}
{"bond": "C-H", "radicals_formed": "C=C(COC=[C]C#N)C(=O)OC + [H]", "enthalpy_of_homolysis_kj_per_mol": 454}
{"bond": "C-H", "radicals_formed": "C=C(CO[C]=CC#N)C(=O)OC + [H]", "enthalpy_of_homolysis_kj_per_mol": 464}
{"bond": "C-H", "radicals_formed": "[CH]=C(COC=CC#N)C(=O)OC + [H]", "enthalpy_of_homolysis_kj_per_mol": 475}
{"bond": "C-C", "radicals_formed": "[CH]=COCC(=C)C(=O)OC + [C]#N", "enthalpy_of_homolysis_kj_per_mol": 567}

**C=C(COC=CC#N)OC(F)(F)F**

{"bond": "C-O", "radicals_formed": "[CH2]C(=C)OC(F)(F)F + N#CC=C[O]", "enthalpy_of_homolysis_kj_per_mol": 211}
{"bond": "C-O", "radicals_formed": "C=C([O])COC=CC#N + F[C](F)F", "enthalpy_of_homolysis_kj_per_mol": 325}
{"bond": "C-H", "radicals_formed": "C=C([CH]OC=CC#N)OC(F)(F)F + [H]", "enthalpy_of_homolysis_kj_per_mol": 362}
{"bond": "C-C", "radicals_formed": "C=[C]OC(F)(F)F + [CH2]OC=CC#N", "enthalpy_of_homolysis_kj_per_mol": 419}
{"bond": "C-O", "radicals_formed": "C=C(C[O])OC(F)(F)F + [CH]=CC#N", "enthalpy_of_homolysis_kj_per_mol": 433}
{"bond": "C-O", "radicals_formed": "C=[C]COC=CC#N + [O]C(F)(F)F", "enthalpy_of_homolysis_kj_per_mol": 450}
{"bond": "C-H", "radicals_formed": "C=C(COC=[C]C#N)OC(F)(F)F + [H]", "enthalpy_of_homolysis_kj_per_mol": 452}
{"bond": "C-H", "radicals_formed": "C=C(CO[C]=CC#N)OC(F)(F)F + [H]", "enthalpy_of_homolysis_kj_per_mol": 462}
{"bond": "C-H", "radicals_formed": "[CH]=C(COC=CC#N)OC(F)(F)F + [H]", "enthalpy_of_homolysis_kj_per_mol": 481}
{"bond": "C-F", "radicals_formed": "C=C(COC=CC#N)O[C](F)F + [F]", "enthalpy_of_homolysis_kj_per_mol": 533}
{"bond": "C-C", "radicals_formed": "[CH]=COCC(=C)OC(F)(F)F + [C]#N", "enthalpy_of_homolysis_kj_per_mol": 561}